**Computed heats of reaction (gas phase, 298.15 K, from a machine-learned potential, ±0.7 kcal/mol)**

reaction: reaction enthalpy (kcal/mol), Gibbs energy of reaction (kcal/mol)
- CC(=O)Nc1cc(C=O)[nH]n1 + O (water) -> CC(=O)Nc1cc(C(O)O)[nH]n1: -3.7, 7.5
- CC(=O)Nc1cc(C=O)[nH]n1 + C#N (hydrogen cyanide) -> CC(=O)Nc1cc(C(O)C#N)[nH]n1: -7.3, 3.4